Bond lengths and angles of N#Cc1cccc(/N=N/c2ncc[nH]2)c1 (computed, isolated molecules, atoms numbered as in the SMILES, hydrogens last):

| bond | length (Å) |
| --- | --- |
| N1#C2 | 1.158 |
| C2-C3 | 1.435 |
| C3:C4 | 1.395 |
| C4:C5 | 1.392 |
| C5:C6 | 1.386 |
| C6:C7 | 1.397 |
| C7-N8 | 1.420 |
| N8=N9 | 1.259 |
| N9-C10 | 1.387 |
| C10:N11 | 1.317 |
| N11:C12 | 1.366 |
| C12:C13 | 1.375 |
| C13:N14 | 1.365 |
| C7:C15 | 1.389 |
| C15:C3 | 1.395 |
| N14:C10 | 1.360 |

| angle | value (degrees) |
| --- | --- |
| N1-C2-C3 | 179.9 |
| C2-C3-C4 | 119.9 |
| C2-C3-C15 | 119.7 |
| C4-C3-C15 | 120.3 |
| C3-C4-C5 | 119.5 |
| C4-C5-C6 | 120.7 |
| C5-C6-C7 | 119.4 |
| C6-C7-N8 | 124.0 |
| C6-C7-C15 | 120.6 |
| N8-C7-C15 | 115.4 |
| C7-N8-N9 | 113.9 |
| N8-N9-C10 | 112.7 |
| N9-C10-N11 | 123.3 |
| N9-C10-N14 | 124.6 |